# Tautomeric equilibria (computed, isolated molecules, 298.15 K, machine-learned potential, ±0.6 kcal/mol)

tautomer A                      tautomer B                      ΔH (A to B) (kcal/mol)  ΔG (A to B) (kcal/mol)
N#Cc1ccc2nc(C=O)[nH]c2c1        N#Cc1ccc2c(c1)=NC(=CO)N=2       24.2                    24.4
N#Cc1ccc2nc(C=O)[nH]c2c1        N#Cc1ccc2[nH]c(C=O)nc2c1        -0.2                    -0.1
N#Cc1ccc2nc(C=O)[nH]c2c1        N#Cc1ccc2c(c1)=NC(C=O)N=2       38.3                    37.7
N#Cc1ccc2nc(CO)[nH]c2c1         N#Cc1ccc2[nH]c(CO)nc2c1         0.0                     0.1
N#Cc1ccc2nc(Cc3ccccc3)[nH]c2c1  N#Cc1ccc2c(c1)NC(=Cc1ccccc1)N2  16.3                    15.8
N#Cc1ccc2nc(Cc3ccccc3)[nH]c2c1  N#Cc1ccc2[nH]c(Cc3ccccc3)nc2c1  0.0                     0.0